Conformers of FC(F)(F)O[C@H]1CCCc2cc3[nH]cnc3cc21 (computed, gas phase, atoms numbered as in the SMILES, hydrogens last, ±0.1 kcal/mol)

| conformer | shape | ΔE (kcal/mol) |
| --- | --- | --- |
| 1 | F1-C2-O5-C6 -57°; C2-O5-C6-C7 105° | 0.00 |
| 2 | F1-C2-O5-C6 64°; C2-O5-C6-C7 104° | 0.62 |
| 3 | F1-C2-O5-C6 -63°; C2-O5-C6-C7 143° | 2.12 |
| 4 | F1-C2-O5-C6 62°; C2-O5-C6-C7 108° | 2.54 |